Enthalpies of isomers (computed, gas phase, 298.15 K, ±0.3 kcal/mol)

C17H31NO2S:

isomer,relative enthalpy (kcal/mol)
C[C@H]1CC[C@@H](S(=O)(=O)N[C@@H]2CC[C@H]3CCCC[C@H]3C2)CC1,0.0
C[C@H]1CC[C@@H](S(=O)(=O)N[C@@H]2CC[C@@H]3CCCC[C@@H]3C2)CC1,3.7
C[C@H]1CC[C@@H](S(=O)(=O)N[C@@H]2CC[C@H]3CCCC[C@@H]3C2)CC1,0.6

C6H11BrO:

isomer,relative enthalpy (kcal/mol)
OC[C@@H](Br)CC1CC1,24.2
OC[C@@H](CBr)C1CC1,25.4
C=C(C)[C@@H](CO)CBr,17.2
C[C@@H]1CCC[C@@H](Br)O1,0.0
CC[C@@H]1CO[C@@H](Br)C1,6.4
CC[C@@H]1C[C@@H](Br)CO1,8.8
BrCOCC1CCC1,31.6
C=CC[C@@H](CO)CBr,19.9